Geometry, computed (gas phase, Å, at the energy minimum)

30
C10H18O2
C -0.4223 1.6464 -1.9950
C 0.9524 1.4926 -1.3200
H -0.0805 -1.4583 2.9155
C 0.7798 0.6388 1.3625
H -0.2620 -2.4653 -1.2836
H -0.4955 3.5121 0.8165
O 1.3723 2.3467 -0.2772
H 1.8124 0.2841 1.4253
H 0.3396 0.5679 2.3554
H -1.7677 -2.2525 -0.3881
H -1.3402 -0.4168 -2.0645
H -1.6595 -1.5046 2.1299
C -0.0089 -1.6883 0.7417
H 0.0452 -0.1701 -3.1446
C 0.6254 0.0109 -1.0315
H -0.4827 2.2829 -2.8750
H -0.6943 -3.5967 -0.0038
H 1.4606 -0.6800 -1.1667
C 0.0051 -0.2035 0.3514
C 0.8091 2.1055 0.9863
H 1.4515 2.6644 1.6689
H 1.0366 -2.0156 0.7922
H -1.0302 0.1549 0.3390
C -0.7198 -2.5476 -0.2992
C -0.3994 0.1120 -2.1912
C -0.6483 -1.9167 2.1082
H -0.7191 -2.9836 2.3200
H -1.1811 1.9350 -1.2729
O -0.5161 2.5869 1.0727
H 1.7377 1.5587 -2.0723
SMILES: CC(C)[C@H]1C[C@H](O)O[C@@H]2CC[C@@H]21

30
C10H18O2
H 0.4172 3.5585 0.4110
C 0.8190 1.5576 -0.3431
H 1.3932 -1.7370 1.2922
H -0.0212 1.5713 1.5769
O 2.1344 1.3426 0.1205
C -0.2652 1.1134 0.6126
H -1.6069 1.7416 -1.0305
H -2.7310 -1.5790 -1.3268
C 2.2874 -0.0459 0.3647
C 0.1403 2.9243 -0.4293
C -1.1743 2.1388 -0.1140
H -0.9044 -0.6753 1.6632
H -1.9420 2.6404 0.4684
H -2.6866 -0.0687 -0.4159
C -0.3957 -2.6582 -0.3577
O 2.3383 -0.7663 -0.8480
H 3.0461 -0.3842 -1.3732
C 1.1863 -0.6702 1.2285
H 3.2425 -0.1214 0.8868
H -0.9006 -3.2123 -1.1494
H -2.7583 -1.6084 0.4353
H -0.6791 -3.1127 0.5951
C -0.8099 -1.1910 -0.3956
H 1.3191 -0.2598 2.2316
H 0.2068 3.4779 -1.3621
C -0.2801 -0.3971 0.8063
C -2.3339 -1.0985 -0.4324
H 0.6891 1.0548 -1.3055
H 0.6761 -2.7784 -0.4958
H -0.4066 -0.7566 -1.3135
SMILES: CC(C)[C@H]1C[C@@H](O)O[C@@H]2CC[C@H]21

21
C7H9NO3S
H 0.3253 1.6789 3.1624
H -1.0401 1.4017 4.2848
H 1.2072 -2.3419 0.3083
S -1.6453 0.9458 2.1066
H 1.9728 -0.1106 -3.4402
C 0.6628 -1.4335 0.0868
O 1.4582 -1.6066 -2.0964
C -0.4870 1.0111 3.4336
H 2.1433 -1.7973 -3.9737
C 1.5209 -1.1031 -3.4211
H 0.0430 0.7159 -2.4714
O -2.6769 0.0205 2.4633
C 0.7157 -0.9072 -1.2137
C 0.0270 0.2662 -1.4909
C -0.6895 0.8663 -0.4573
H 0.5280 -1.0633 -3.8702
H -1.2345 1.7870 -0.6015
N -0.0273 -0.8721 1.0653
C -0.6874 0.2534 0.7803
O -1.9851 2.2846 1.7169
H -0.1312 0.0043 3.6280
SMILES: COc1ccc(S(C)(=O)=O)nc1

48
C16H27FN2O2
H 2.9919 2.7075 -1.7980
H 3.7216 3.5881 0.3845
H 1.4932 0.6613 -1.4563
H -2.5799 -2.0265 0.8800
H -1.5393 -3.6401 2.5413
H -0.8021 1.4519 1.3894
H -1.9064 -1.9091 -1.3476
H 1.2722 2.7394 -3.6021
H 0.8420 -2.7653 -0.3978
C 0.8843 2.7165 -1.3947
H 0.8609 -2.5527 2.2915
C 0.8134 1.2796 -0.8586
C -2.0477 -2.9200 0.5501
H 2.0647 3.8882 0.8570
C -1.2957 -2.5934 -0.7597
H 1.5823 -0.3241 2.0977
C 2.6036 1.7960 0.8008
C 2.2852 3.2890 -1.1955
O -1.6461 2.7011 -2.2961
C 0.0838 -1.9803 -0.4812
C 1.3208 -0.3127 1.0353
C 2.7004 3.2225 0.2691
C 0.4989 2.7339 -2.8412
C 0.0753 -1.1806 0.8213
H -2.4665 2.7203 -2.7929
H -5.3628 -2.5415 -0.8664
H 0.4768 1.7482 2.5645
H -0.8152 -0.5461 0.8267
H -0.4521 -4.1690 1.2661
C -1.0438 -3.3219 1.6239
H 0.1595 3.3280 -0.8541
H -0.1967 0.8942 -1.0101
F -0.6315 -1.4699 3.0604
H 0.3874 -1.3527 -1.3167
H 2.8754 1.7660 1.8592
H 2.1613 -0.7719 0.5031
H -1.1825 -3.5039 -1.3513
H 0.1316 2.9334 1.3071
H 3.3348 1.1772 0.2695
N -0.6831 2.7225 -3.3229
N -4.2284 -3.8488 -0.1851
O -4.4660 -2.5054 -0.5275
H -2.8382 -5.0173 0.5923
C -0.1085 -2.1682 1.9655
C -3.0677 -3.9913 0.3256
C 1.2158 1.1635 0.6171
H 2.3263 4.3172 -1.5600
C 0.1970 1.8675 1.5168
SMILES: C[C@]1(C[C@H]2CC[C@@H](/C=N\O)C[C@@H]2F)CCC[C@@H](/C=N\O)C1